## Enthalpies of isomers (computed, gas phase, 298.15 K)

### C11H21N (±2 kJ/mol)

| isomer | ΔH relative to the lowest isomer listed (kJ/mol) |
| --- | --- |
| CN[C@H]1CC[C@@H]2CCCC[C@H]2C1 | 0 |
| C1CC[C@H]2CCNCCC[C@H]2C1 | 49 |

### C14H17NO2 (±1.1 kJ/mol)

| isomer | ΔH relative to the lowest isomer listed (kJ/mol) |
| --- | --- |
| O=C(CCc1ccccc1)O/N=C\C1CCC1 | 0 |
| O=C(CCc1ccccc1)O/N=C/C1CCC1 | 1 |

### C8H12O3 (±0.9 kJ/mol)

| isomer | ΔH relative to the lowest isomer listed (kJ/mol) |
| --- | --- |
| C=C[C@H](OC)OC/C=C/C=O | 0 |
| C=C[C@H](OC)OC/C=C\C=O | 9 |

### C10H10O2 (±0.9 kJ/mol)

| isomer | ΔH relative to the lowest isomer listed (kJ/mol) |
| --- | --- |
| CC(=O)/C=C/Oc1ccccc1 | 0 |
| CC(=O)/C=C\Oc1ccccc1 | 6 |